# Heats of reaction, calculated (gas phase, 298.15 K, ±2 kJ/mol)

{"reaction": "OC=CCOO + O ⇌ OOCCC(O)O", "heat_of_reaction_kj_per_mol": -68.0, "gibbs_energy_of_reaction_kj_per_mol": -17.0}
{"reaction": "OC=CCOO + Br ⇌ OCC(Br)COO", "heat_of_reaction_kj_per_mol": -48.9, "gibbs_energy_of_reaction_kj_per_mol": -3.7}
{"reaction": "OCCC=CCOO ⇌ O=CC=CCCO + O", "heat_of_reaction_kj_per_mol": -254.4, "gibbs_energy_of_reaction_kj_per_mol": -303.6}
{"reaction": "OCCC=CCOO ⇌ C=CC=CCOO + O", "heat_of_reaction_kj_per_mol": 24.5, "gibbs_energy_of_reaction_kj_per_mol": -25.7}
{"reaction": "OOCC=CBr + O ⇌ OOCCC(O)Br", "heat_of_reaction_kj_per_mol": -70.6, "gibbs_energy_of_reaction_kj_per_mol": -19.8}
{"reaction": "OOCC=CBr + Cl ⇌ OOCC(Cl)CBr", "heat_of_reaction_kj_per_mol": -70.5, "gibbs_energy_of_reaction_kj_per_mol": -24.1}
{"reaction": "OOCC=CC(F)F + O ⇌ OOCC(O)CC(F)F", "heat_of_reaction_kj_per_mol": -61.0, "gibbs_energy_of_reaction_kj_per_mol": -10.8}
{"reaction": "OOCC=CC(F)F + [H][H] ⇌ OCC=CC(F)F + O", "heat_of_reaction_kj_per_mol": -319.5, "gibbs_energy_of_reaction_kj_per_mol": -327.3}
{"reaction": "OOCC=CC1CCC1 + C ⇌ C=CCOO + CC1CCC1", "heat_of_reaction_kj_per_mol": 24.3, "gibbs_energy_of_reaction_kj_per_mol": 15.9}
{"reaction": "OOCC=CC1CCC1 + [H][H] ⇌ CCC(C)C=CCOO", "heat_of_reaction_kj_per_mol": -143.5, "gibbs_energy_of_reaction_kj_per_mol": -111.9}
{"reaction": "OOCC=CC1CO1 + O ⇌ OOCCC(O)C1CO1", "heat_of_reaction_kj_per_mol": -53.0, "gibbs_energy_of_reaction_kj_per_mol": 2.4}
{"reaction": "OOCC=CC1CO1 + Br ⇌ OOCC(Br)CC1CO1", "heat_of_reaction_kj_per_mol": -75.0, "gibbs_energy_of_reaction_kj_per_mol": -29.1}